Electron affinities of radicals (computed, isolated molecules, 298.15 K, ±0.5 kcal/mol):

radical	anion	electron affinity (kcal/mol)
CC(C)(C)CCCC[NH]	CC(C)(C)CCCC[NH-]	18.5
[NH]C1(C(F)(F)F)CCC1	[NH-]C1(C(F)(F)F)CCC1	34.8
C=C(C)[CH]C(=O)C=CN(C)C	C=C(C)[CH-]C(=O)C=CN(C)C	39.6
[NH]C(=O)c1ccc(C=O)s1	[NH-]C(=O)c1ccc(C=O)s1	81.4
[CH2]C(=O)Nc1cnc(C(C)C)cn1	[CH2-]C(=O)Nc1cnc(C(C)C)cn1	50.2
CC(=O)[N]c1cnc(C(C)C)cn1	CC(=O)[N-]c1cnc(C(C)C)cn1	70.8